**Reaction enthalpies from bond strengths, computed (isolated molecules, 298.15 K, bond dissociation enthalpies in kJ/mol, from a machine-learned potential, ±2 kJ/mol)**

C#Cc1ncc(NC(C)=O)cn1 + OO → C#Cc1ncc(O)cn1 + CC(=O)NO; broken C-N in C#Cc1ncc(NC(C)=O)cn1 463, O-O in OO 210; formed C-O in C#Cc1ncc(O)cn1 468, N-O in CC(=O)NO 294; ΔH 673 - 762 = -89 kJ/mol

CC(=O)Nc1cc(N(C)C)cc(CO)n1 + C → CC(=O)Nc1cc(N(C)C)cc(C)n1 + CO; broken C-C in CC(=O)Nc1cc(N(C)C)cc(CO)n1 411, C-H in C 438; formed C-C in CC(=O)Nc1cc(N(C)C)cc(C)n1 420, C-H in CO 402; ΔH 849 - 822 = 27 kJ/mol

COC(=S)Cc1ccc(F)cc1 + [H][H] → COC(=S)Cc1ccccc1 + F; broken C-F in COC(=S)Cc1ccc(F)cc1 530, H-H in [H][H] 435; formed C-H in COC(=S)Cc1ccccc1 472, F-H in F 570; ΔH 965 - 1042 = -77 kJ/mol

COS(=O)(=O)OCC=O + CCl → COS(=O)(=O)OCC(C)=O + Cl; broken C-H in COS(=O)(=O)OCC=O 374, C-Cl in CCl 350; formed C-C in COS(=O)(=O)OCC(C)=O 360, H-Cl in Cl 431; ΔH 724 - 791 = -67 kJ/mol

COC(=O)c1ncc(Br)cn1 + O → O=C(O)c1ncc(Br)cn1 + CO; broken C-O in COC(=O)c1ncc(Br)cn1 414, O-H in O 496; formed C-O in O=C(O)c1ncc(Br)cn1 458, O-H in CO 438; ΔH 910 - 896 = 14 kJ/mol

CC(=O)NC(C)(C)CC(N)=O + C → CC(N)=O + CC(=O)NC(C)(C)C; broken C-C in CC(=O)NC(C)(C)CC(N)=O 385, C-H in C 438; formed C-C in CC(N)=O 367, C-H in CC(=O)NC(C)(C)C 432; ΔH 823 - 799 = 24 kJ/mol

C#CC1CCN(C(F)(F)F)C1 + C → C#CC1CCN(C)C1 + FC(F)F; broken N-C in C#CC1CCN(C(F)(F)F)C1 394, C-H in C 438; formed N-C in C#CC1CCN(C)C1 324, C-H in FC(F)F 446; ΔH 832 - 770 = 62 kJ/mol